# Isomers, computed (gas phase, 298.15 K)

## C11H18ClNO3 (±3 kJ/mol)

isomer,ΔH relative to the lowest isomer listed (kJ/mol)
COC(=O)[C@@H]1C[C@@H]2[C@H](CN[C@@H]2OC)[C@@H](Cl)C1,0.0
O=[N+]([O-])[C@@]1(CC2CCCCCCC2)O[C@@H]1Cl,386.6

## C8H15NO3 (±0.9 kJ/mol)

isomer,ΔH relative to the lowest isomer listed (kJ/mol)
C[C@@H](CCN)OC(=O)C[C@@H]1CO1,0.0
C[C@@H](CCN)OC(=O)C[C@H]1CO1,2.9

## C6H12N2O4Si (±1 kJ/mol)

isomer,ΔH relative to the lowest isomer listed (kJ/mol)
C[Si](C)(C)/C=N/OC(=O)C[N+](=O)[O-],0.0
C[Si](C)(C)/C=N\OC(=O)C[N+](=O)[O-],3.1

## C10H21N3 (±1 kJ/mol)

isomer,ΔH relative to the lowest isomer listed (kJ/mol)
NCC1NC[C@@H]2CCCC[C@H]2CN1,0.0
NC[C@@H]1NC[C@H]2CCCC[C@H]2CN1,14.1
NC[C@H]1NC[C@H]2CCCC[C@H]2CN1,19.0

## C6H7N3O2 (±0.9 kJ/mol)

isomer,ΔH relative to the lowest isomer listed (kJ/mol)
O/N=C/COc1cccnn1,0.0
O/N=C\COc1cccnn1,0.3

## C8H14O2S (±0.9 kJ/mol)

isomer,ΔH relative to the lowest isomer listed (kJ/mol)
COC(=O)[C@@H]1CCCC[C@H]1S,0.0
COC(=O)[C@@H]1CCCC[C@@H]1S,6.3

## C13H14N2O3 (±1.2 kJ/mol)

isomer,ΔH relative to the lowest isomer listed (kJ/mol)
C=C/C=C(\C(=O)N(C)C)c1ccc([N+](=O)[O-])cc1,0.0
C=C/C=C(/C(=O)N(C)C)c1ccc([N+](=O)[O-])cc1,7.0

## C10H17NO2S (±1 kJ/mol)

isomer,ΔH relative to the lowest isomer listed (kJ/mol)
O=C(O)[C@@H]1CCC[C@@H]2NCCC[C@H]2S1,0.0
O=C(O)[C@@H]1CCC[C@H]2NCCC[C@H]2S1,5.4
O=C(O)[C@@H]1CCC[C@@H]2NCCC[C@@H]2S1,6.1
O=C(O)[C@@H]1CCC[C@H]2NCCC[C@@H]2S1,8.9